Computed electron affinities of radicals (isolated molecules, 298.15 K, ±0.5 kcal/mol)

radical	anion	electron affinity (kcal/mol)
CCOC(=O)[N]CF	CCOC(=O)[N-]CF	71.2
C[N]C(=O)OCBr	C[N-]C(=O)OCBr	67.4
C[N]C(=O)OCC1CC1	C[N-]C(=O)OCC1CC1	59.6
C[N]C(=O)OCC=O	C[N-]C(=O)OCC=O	69.0
CNC(=O)O[CH]C=O	CNC(=O)O[CH-]C=O	41.4
C[N]C(=O)OCF	C[N-]C(=O)OCF	67.9
C[N]C(=O)OCN	C[N-]C(=O)OCN	62.2
C[N]C(=O)OCN(C)C	C[N-]C(=O)OCN(C)C	61.5
C[N]C(=O)OCOC	C[N-]C(=O)OCOC	64.4
C[N]C(=O)OCS	C[N-]C(=O)OCS	66.6
CNC(=O)OC[S]	CNC(=O)OC[S-]	62.1
C[N]C(=O)OCSC	C[N-]C(=O)OCSC	63.7
C[N]C(=O)OC[N+](=O)[O-]	C[N-]C(=O)OC[N+](=O)[O-]	74.6